Reaction energies, calculated (isolated molecules, 298.15 K, ±4 kJ/mol)

reaction	heat of reaction (kJ/mol)	Gibbs energy of reaction (kJ/mol)	log10 K
COC(=O)c1cccc(NC(=O)CCO)c1 + C = CCO + COC(=O)c1cccc(NC(C)=O)c1	21	7	-1.2
COC(=O)c1cccc(NC(=O)CCO)c1 + ClCl = COC(=O)c1cccc(NC(=O)CCO)c1Cl + Cl	-103	-99	17.4
COC(=O)c1cccc(NC(=O)CCO)c1 + ClCl = O=C(CCO)Nc1cccc(C(=O)OCCl)c1 + Cl	-114	-111	19.5
COC(=O)c1cccc(NC(=O)CCO)c1 + O = COC(=O)c1cccc(N)c1 + O=C(O)CCO	9	1	-0.1
COC(=O)c1cccc(NC(=O)CCl)c1 + O = COC(=O)c1cccc(N)c1 + O=C(O)CCl	24	16	-2.8
COC(=O)c1cccc(NC(=O)CCl)c1 + ClCl = COC(=O)c1ccc(Cl)c(NC(=O)CCl)c1 + Cl	-122	-119	20.9
COC(=O)c1cccc(NC(=O)CCl)c1 + ClCl = COC(=O)c1cccc(NC(=O)C(Cl)Cl)c1 + Cl	-97	-93	16.4
COC(=O)c1cccc(NC(=O)CCl)c1 + C = CCl + COC(=O)c1cccc(NC(C)=O)c1	11	3	-0.5